**Calculated deprotonation enthalpies (gas phase, 298.15 K, ±0.5 kcal/mol)**

**OCc1ccc(CO)nn1**

| ion formed | atom | deprotonation enthalpy (kcal/mol) |
| --- | --- | --- |
| [O-]Cc1ccc(CO)nn1 | O | 360.4 |

**CC(=O)NC=CC1CC1OC(C)=O**

| ion formed | atom | deprotonation enthalpy (kcal/mol) |
| --- | --- | --- |
| CC(=O)[N-]C=CC1CC1OC(C)=O | N | 355.9 |
| [CH2-]C(=O)OC1CC1C=CNC(C)=O | C | 357.8 |
| [CH2-]C(=O)NC=CC1CC1OC(C)=O | C | 371.4 |

**CCc1cc(C(F)(F)F)nc(S(C)(=O)=O)c1**

| ion formed | atom | deprotonation enthalpy (kcal/mol) |
| --- | --- | --- |
| [CH2-]S(=O)(=O)c1cc(CC)cc(C(F)(F)F)n1 | C | 358.4 |

**CC(=O)NCC(C)CC1CC1**

| ion formed | atom | deprotonation enthalpy (kcal/mol) |
| --- | --- | --- |
| CC(=O)[N-]CC(C)CC1CC1 | N | 357.3 |
| [CH2-]C(=O)NCC(C)CC1CC1 | C | 374.4 |

**CC(=O)CCC(=O)CBr**

| ion formed | atom | deprotonation enthalpy (kcal/mol) |
| --- | --- | --- |
| CC(=O)C[CH-]C(=O)CBr | C | 348.3 |
| CC(=O)[CH-]CC(=O)CBr | C | 351.3 |
| CC(=O)CCC(=O)[CH-]Br | C | 351.5 |
| [CH2-]C(=O)CCC(=O)CBr | C | 354.8 |

**CNC1CCC(SCC(C(=O)OC)N(C)Cc2nnon2)C1**

| ion formed | atom | deprotonation enthalpy (kcal/mol) |
| --- | --- | --- |
| CNC1CCC(SC[C-](C(=O)OC)N(C)Cc2nnon2)C1 | C | 349.2 |
| C[N-]C1CCC(SCC(C(=O)OC)N(C)Cc2nnon2)C1 | N | 373.7 |

**CC(=O)c1cc2ccccc2[nH]1**

| ion formed | atom | deprotonation enthalpy (kcal/mol) |
| --- | --- | --- |
| CC(=O)c1cc2ccccc2[n-]1 | N | 342.0 |
| [CH2-]C(=O)c1cc2ccccc2[nH]1 | C | 356.2 |

**O=NOCCC(=O)O**

| ion formed | atom | deprotonation enthalpy (kcal/mol) |
| --- | --- | --- |
| O=NOCCC(=O)[O-] | O | 336.7 |
| O=NOC[CH-]C(=O)O | C | 353.1 |

**CSC1CCC(C#N)CC1**

| ion formed | atom | deprotonation enthalpy (kcal/mol) |
| --- | --- | --- |
| CSC1CC[C-](C#N)CC1 | C | 370.9 |

**CC(CN)c1nnco1**

| ion formed | atom | deprotonation enthalpy (kcal/mol) |
| --- | --- | --- |
| CC(C[NH-])c1nnco1 | N | 385.8 |